# Computed proton affinities (gas phase, 298.15 K, ±0.5 kcal/mol)

## C=CC=CC(C=O)CO

| ion formed | atom | proton affinity (kcal/mol) |
| --- | --- | --- |
| C=CC=CC(C=[OH+])CO | O | 200.9 |
| C=CC=CC(C=O)C[OH2+] | O | 200.8 |

## CC1CCCO1

| ion formed | atom | proton affinity (kcal/mol) |
| --- | --- | --- |
| CC1CCC[OH+]1 | O | 201.0 |

## C#CCCC(CCO)OC(C)=O

| ion formed | atom | proton affinity (kcal/mol) |
| --- | --- | --- |
| C#CCCC(CCO)OC(C)=[OH+] | O | 213.4 |
| C#CCCC(CCO)[OH+]C(C)=O | O | 197.3 |

## CON1CCC(S)C1

| ion formed | atom | proton affinity (kcal/mol) |
| --- | --- | --- |
| CO[NH+]1CCC(S)C1 | N | 221.3 |
| C[OH+]N1CCC(S)C1 | O | 202.5 |
| CON1CCC([SH2+])C1 | S | 199.7 |